# Proton affinities (calculated, gas phase, 298.15 K, ±0.6 kcal/mol)

## CC(C)(C)CC(=O)OCO

ion formed: atom, proton affinity (kcal/mol)
- CC(C)(C)CC(=[OH+])OCO: O, 199.7
- CC(C)(C)CC(=O)[OH+]CO: O, 183.0

## CSC=COCCC(C)=O

- C[SH+]C=COCCC(C)=O: S, 211.0
- CSC=COCCC(C)=[OH+]: O, 210.9

## O=Cc1ccc2cc(Cc3ccccc3)oc2c1

- [OH+]=Cc1ccc2cc(Cc3ccccc3)oc2c1: O, 211.7

## CS(=O)(=O)CNC(=O)NCCN

- CS(=O)(=O)CNC(=O)NCC[NH3+]: N, 233.7

## CP(C)C1C(=O)NC(=O)C1C(=O)O

- C[PH+](C)C1C(=O)NC(=O)C1C(=O)O: P, 221.8
- CP(C)C1C(=O)NC(=[OH+])C1C(=O)O: O, 201.3
- CP(C)C1C(=O)NC(=O)C1C(O)=[OH+]: O, 201.0
- CP(C)C1C(=[OH+])NC(=O)C1C(=O)O: O, 197.7

## CC(=O)OCC(=O)Nc1cccc(C(N)=O)c1

- CC(=O)OCC(=O)Nc1cccc(C(N)=[OH+])c1: O, 216.4
- CC(=O)OCC(=[OH+])Nc1cccc(C(N)=O)c1: O, 214.8

## CC(C)c1cc(CN)nc(S(C)(=O)=O)c1

- CC(C)c1cc(CN)[nH+]c(S(C)(=O)=O)c1: N, 230.1
- CC(C)c1cc(C[NH3+])nc(S(C)(=O)=O)c1: N, 224.7
- CC(C)c1cc(CN)nc(S(C)(=O)=[OH+])c1: O, 207.9

## O=C(Cc1ccccc1)OCCO

- OCCOC(=[OH+])Cc1ccccc1: O, 209.6
- O=C(Cc1ccccc1)[OH+]CCO: O, 192.0

## CC(=O)OC(CO)CO

- CC(=[OH+])OC(CO)CO: O, 211.0
- CC(=O)[OH+]C(CO)CO: O, 189.5

## CCc1ccc2cccc(OC)c2c1

- CCc1ccc2cccc([OH+]C)c2c1: O, 191.0

## CC#CCOC(C)=O

- CC#CCOC(C)=[OH+]: O, 201.4
- CC#CC[OH+]C(C)=O: O, 181.8

## O=C(O)c1ccc(C(=O)OO)o1

- O=C(OO)c1ccc(C(O)=[OH+])o1: O, 191.8
- O=C(O)c1ccc(C(=[OH+])OO)o1: O, 191.4